# Interaction energies of CO[C@@H]1C=N1 and C=C, C···C, calculated (isolated molecules, molecules kept rigid in the shapes that they have in contact, zero with the same shapes far apart, from a machine-learned potential, ±0.1 kcal/mol)

distance (Å): energy (kcal/mol)
3.07: -1.5
3.27: -2.5
3.47: -2.8
3.67: -2.6
3.87: -2.3
4.17: -1.8
4.47: -1.4
4.97: -0.8
5.47: -0.5
6.47: -0.2
7.47: -0.1
9.47: 0.0